Calculated enthalpies of isomers of C11H17Cl (isolated molecules, 298.15 K, from a machine-learned potential, ±0.01 eV):

isomer	ΔH relative to the lowest isomer listed (eV)
ClC[C@H]1CCC=C[C@@H]1C1CCC1	0.000
ClC[C@H]1CCC=C[C@H]1C1CCC1	0.031